One bond to hydrogen stretched or pressed, calculated positions (Å) and forces (kcal/mol/Å, ±0.2). Atoms in the order of the SMILES, hydrogens last

| molecule | bond | relaxed length (Å) | length (Å) | force on H, away from its neighbour (kcal/mol/Å) | energy above the relaxed shape (kcal/mol) |
| --- | --- | --- | --- | --- | --- |
| CC#C[C@H]1C=C[C@H](CCl)C=C1 | C1–H12 | 1.088 | 1.414 | -102.9 | 22.7 |
| CN(/C=C\[C@@H]1CO1)CS | C6–H16 | 1.083 | 1.298 | -93.6 | 12.4 |

CC#C[C@H]1C=C[C@H](CCl)C=C1:

22
positions, forces
C -3.241 0.108 3.086 16.1 -9.1 79.3
C -1.972 0.016 2.370 -5.3 -0.1 9.0
C -0.925 -0.059 1.776 2.1 -0.1 -1.2
C 0.340 -0.143 1.029 -0.8 0.3 0.0
C 0.327 -1.325 0.098 0.0 -0.5 -1.1
C 0.545 -1.233 -1.213 -0.5 0.7 1.0
C 0.841 0.051 -1.929 0.1 -0.2 -0.4
C 2.181 -0.092 -2.648 0.0 0.4 0.7
Cl 2.506 1.295 -3.728 0.1 -0.1 -0.2
C 0.834 1.231 -1.005 -0.1 0.5 -0.2
C 0.617 1.147 0.306 0.1 0.0 -0.5
H -3.045 -0.042 4.478 -15.0 11.0 -101.2
H -3.711 1.074 2.911 1.5 -0.4 7.1
H -3.927 -0.669 2.753 1.3 -1.3 7.1
H 1.135 -0.300 1.767 0.1 0.0 0.3
H 0.106 -2.286 0.544 0.0 0.0 0.1
H 0.508 -2.131 -1.818 0.0 -0.5 -0.2
H 0.085 0.205 -2.707 0.2 -0.1 0.3
H 3.001 -0.139 -1.936 -0.1 0.0 0.0
H 2.192 -0.980 -3.274 0.0 -0.3 -0.4
H 1.025 2.198 -1.453 0.0 -0.3 0.1
H 0.623 2.043 0.912 0.0 0.2 0.3

CN(/C=C\[C@@H]1CO1)CS:

20
positions, forces
C -1.625 -2.260 0.005 -0.5 0.2 0.4
N -0.802 -1.112 0.350 0.3 0.2 -0.3
C -1.224 0.091 -0.192 0.0 -0.2 0.2
C -0.630 1.298 -0.171 -0.4 0.7 -0.4
C 0.620 1.655 0.527 0.3 1.4 3.4
C 1.403 2.825 0.135 48.5 33.1 59.0
O 1.873 1.517 -0.193 0.1 6.6 0.4
C 0.608 -1.421 0.381 -0.3 -0.6 -0.3
S 1.383 -1.718 -1.254 0.0 0.3 0.1
H -2.674 -1.986 0.071 0.1 -0.1 0.0
H -1.438 -3.062 0.717 0.1 -0.1 0.1
H -1.411 -2.628 -1.003 0.1 0.1 -0.3
H -2.186 0.025 -0.686 0.1 0.0 0.1
H -1.151 2.092 -0.689 0.2 -0.2 0.1
H 0.706 1.334 1.560 0.0 0.0 -0.1
H 2.111 3.457 1.021 -51.7 -44.4 -64.2
H 1.066 3.411 -0.711 3.0 3.1 1.6
H 0.739 -2.346 0.937 0.1 0.3 -0.1
H 1.176 -0.644 0.872 0.1 0.0 0.2
H 1.575 -0.421 -1.530 0.0 -0.2 0.0